Bonds broken and formed, computed (isolated molecules, 298.15 K, bond dissociation enthalpies in kJ/mol, from a machine-learned potential, ±2 kJ/mol)

C=CC1CCCC(C=O)O1 + C → C=CC1CCCC(C)O1 + C=O
Broken: C-C in C=CC1CCCC(C=O)O1 335, C-H in C 438
Formed: C-C in C=CC1CCCC(C)O1 372, C-H in C=O 368
ΔH = 773 - 740 = 33 kJ/mol

C=CC1CCCC(CN)O1 + OO → C=CC1CCCC(O)O1 + NCO
Broken: C-C in C=CC1CCCC(CN)O1 343, O-O in OO 210
Formed: C-O in C=CC1CCCC(O)O1 418, C-O in NCO 387
ΔH = 553 - 805 = -252 kJ/mol